**Geometry and vibrations, computed (gas phase, Å, at the energy minimum)**

C=C(C)CC(=O)C(=O)CCC(C)=O, C10H14O3:

Vibrational wavenumbers, cm⁻¹: 19, 31, 49, 66, 84, 103, 112, 135, 182, 197, 220, 252, 311, 352, 369, 420, 430, 466, 472, 546, 580, 609, 684, 726, 772, 808, 859, 880, 915, 923, 936, 959, 993, 1006, 1037, 1050, 1072, 1090, 1174, 1200, 1204, 1239, 1250, 1312, 1368, 1380, 1395, 1407, 1416, 1438, 1453, 1458, 1473, 1482, 1486, 1489, 1505, 1711, 1759, 1764, 1770, 3031, 3033, 3042, 3048, 3069, 3088, 3091, 3101, 3117, 3132, 3139, 3144, 3167, 3232
Zero-point energy: 6.031 eV
Entropy at 298.15 K (vibrations below 60 cm^-1 counted as 60): 515.6 J/(mol K)
Rotational constants (GHz): 1.464, 0.432, 0.388

27
C=C(C)CC(=O)C(=O)CCC(C)=O
C 1.191 1.070 -3.951
C 0.705 0.306 -2.972
C -0.180 -0.875 -3.230
C 1.043 0.582 -1.537
C -0.131 1.046 -0.713
O -1.241 1.264 -1.139
C 0.161 1.282 0.773
O 1.291 1.522 1.136
C -1.006 1.236 1.730
C -0.683 0.285 2.871
C -0.381 -1.104 2.353
C -0.263 -2.205 3.370
O -0.232 -1.305 1.165
H 0.953 0.870 -4.986
H 1.835 1.913 -3.739
H 0.281 -1.788 -2.847
H -0.366 -1.001 -4.294
H -1.135 -0.755 -2.720
H 1.824 1.339 -1.442
H 1.432 -0.313 -1.041
H -1.903 0.930 1.197
H -1.163 2.243 2.117
H 0.201 0.628 3.415
H -1.497 0.233 3.596
H 0.080 -3.118 2.894
H 0.423 -1.911 4.163
H -1.237 -2.375 3.831

CC(=O)N[C@@H]1C[C@@H](CO)CO1, C7H13NO3:

Vibrational wavenumbers, cm⁻¹: 38, 59, 84, 102, 149, 174, 198, 281, 326, 380, 438, 449, 469, 492, 520, 631, 685, 716, 797, 828, 843, 913, 944, 970, 983, 999, 1017, 1044, 1059, 1090, 1122, 1137, 1151, 1211, 1231, 1241, 1289, 1304, 1323, 1358, 1361, 1383, 1402, 1405, 1421, 1449, 1480, 1485, 1496, 1516, 1526, 1556, 1755, 3004, 3057, 3061, 3077, 3084, 3088, 3093, 3119, 3136, 3154, 3157, 3650, 3782
Zero-point energy: 5.625 eV
Entropy at 298.15 K (vibrations below 60 cm^-1 counted as 60): 439.4 J/(mol K)
Rotational constants (GHz): 2.824, 0.642, 0.612

24
CC(=O)N[C@@H]1C[C@@H](CO)CO1
C 2.315 1.914 2.309
C 1.269 1.084 1.605
O 0.574 0.284 2.204
N 1.166 1.296 0.261
C 0.356 0.490 -0.626
C -1.133 0.443 -0.255
C -1.500 -1.040 -0.364
C -2.009 -1.411 -1.749
O -1.135 -1.003 -2.791
C -0.163 -1.704 -0.057
O 0.810 -0.859 -0.689
H 1.897 2.277 3.243
H 3.160 1.271 2.546
H 2.665 2.754 1.713
H 1.887 1.847 -0.167
H 0.498 0.915 -1.618
H -1.274 0.800 0.761
H -1.713 1.060 -0.940
H -2.253 -1.323 0.372
H -2.958 -0.911 -1.944
H -2.182 -2.491 -1.796
H -0.241 -1.247 -2.533
H -0.061 -2.696 -0.499
H 0.025 -1.749 1.014

C[Si](C)(C)[C@@H]1S[C@@H]2CCCCC[C@@]23[C@@H](/C=N\O)CC[C@@]3(C=O)S1, C17H29NO2S2Si:

Vibrational wavenumbers, cm⁻¹: 27, 38, 61, 65, 78, 90, 92, 122, 132, 144, 148, 154, 160, 174, 177, 182, 192, 212, 218, 222, 242, 248, 265, 267, 298, 307, 321, 322, 334, 356, 363, 384, 399, 412, 445, 482, 494, 521, 578, 606, 634, 640, 664, 683, 689, 699, 708, 735, 744, 758, 771, 775, 791, 807, 826, 850, 858, 866, 867, 870, 881, 884, 892, 901, 921, 944, 970, 979, 985, 1006, 1040, 1052, 1058, 1086, 1095, 1114, 1127, 1132, 1149, 1154, 1171, 1190, 1213, 1227, 1235, 1250, 1274, 1287, 1288, 1289, 1295, 1296, 1306, 1322, 1328, 1338, 1344, 1347, 1358, 1377, 1391, 1400, 1401, 1404, 1406, 1408, 1455, 1460, 1460, 1467, 1469, 1478, 1481, 1488, 1490, 1496, 1503, 1509, 1520, 1699, 1752, 3002, 3012, 3013, 3024, 3026, 3027, 3028, 3029, 3038, 3042, 3059, 3065, 3068, 3071, 3074, 3084, 3087, 3088, 3092, 3108, 3108, 3109, 3110, 3116, 3116, 3117, 3125, 3179, 3842
Zero-point energy: 11.944 eV
Entropy at 298.15 K (vibrations below 60 cm^-1 counted as 60): 708.0 J/(mol K)
Rotational constants (GHz): 0.284, 0.178, 0.172

52
C[Si](C)(C)[C@@H]1S[C@@H]2CCCCC[C@@]23[C@@H](/C=N\O)CC[C@@]3(C=O)S1
C 1.056 -0.757 -4.525
Si -0.519 -0.753 -3.525
C -1.044 -2.491 -3.110
C -1.868 0.154 -4.437
C -0.178 0.205 -1.920
S 1.071 -0.614 -0.930
C 1.070 0.574 0.454
C 2.439 0.571 1.147
C 3.059 -0.794 1.443
C 2.399 -1.580 2.565
C 0.896 -1.767 2.397
C 0.105 -0.470 2.612
C -0.153 0.438 1.386
C -0.575 1.835 1.949
C -0.643 2.939 0.934
N 0.241 3.830 0.695
O 1.406 3.621 1.461
C -1.979 1.581 2.505
C -2.623 0.581 1.531
C -1.479 -0.060 0.704
C -1.632 -1.582 0.659
O -2.327 -2.208 1.423
S -1.754 0.488 -1.021
H 1.864 -1.256 -3.989
H 1.382 0.260 -4.749
H 0.908 -1.277 -5.473
H -1.216 -3.061 -4.025
H -1.968 -2.496 -2.532
H -0.277 -3.010 -2.533
H -2.081 -0.337 -5.388
H -2.791 0.177 -3.858
H -1.578 1.184 -4.653
H 0.207 1.199 -2.169
H 0.981 1.534 -0.054
H 3.119 1.115 0.490
H 2.363 1.161 2.064
H 4.111 -0.639 1.692
H 3.054 -1.394 0.528
H 2.880 -2.558 2.637
H 2.582 -1.074 3.518
H 0.690 -2.201 1.417
H 0.549 -2.496 3.130
H 0.627 0.121 3.369
H -0.862 -0.725 3.047
H 0.131 2.139 2.720
H -1.543 3.067 0.345
H 1.944 4.375 1.210
H -2.554 2.502 2.585
H -1.912 1.157 3.505
H -3.167 -0.203 2.054
H -3.329 1.076 0.866
H -1.082 -2.081 -0.151